**Electron affinities of radicals, computed (isolated molecules, 298.15 K, ±0.6 kcal/mol)**

radical: anion; electron affinity (kcal/mol)
Cc1cccc(C(=O)[N]CS(C)(=O)=O)c1: Cc1cccc(C(=O)[N-]CS(C)(=O)=O)c1; 85.3
Cc1cccc(C(=O)N[CH]S(C)(=O)=O)c1: Cc1cccc(C(=O)N[CH-]S(C)(=O)=O)c1; 47.2
[CH2]S(=O)(=O)CNC(=O)c1cccc(C)c1: [CH2-]S(=O)(=O)CNC(=O)c1cccc(C)c1; 58.6
N#C[CH]NC(=O)c1cccc(-c2ccccc2)c1: N#C[CH-]NC(=O)c1cccc(-c2ccccc2)c1; 42.9
N#CC[N]C(=O)c1cccc(-c2ccccc2)c1: N#CC[N-]C(=O)c1cccc(-c2ccccc2)c1; 84.7
N#C[CH]NC(=O)c1cccc(Br)c1: N#C[CH-]NC(=O)c1cccc(Br)c1; 43.4
N#CC[N]C(=O)c1cccc(Br)c1: N#CC[N-]C(=O)c1cccc(Br)c1; 88.2
N#C[CH]NC(=O)c1cccc(C(F)(F)F)c1: N#C[CH-]NC(=O)c1cccc(C(F)(F)F)c1; 45.3
N#CC[N]C(=O)c1cccc(C(F)(F)F)c1: N#CC[N-]C(=O)c1cccc(C(F)(F)F)c1; 90.1
N#C[CH]NC(=O)c1cccc(C2CC2)c1: N#C[CH-]NC(=O)c1cccc(C2CC2)c1; 38.4
N#CC[N]C(=O)c1cccc(C2CC2)c1: N#CC[N-]C(=O)c1cccc(C2CC2)c1; 82.9
N#C[CH]NC(=O)c1cccc(F)c1: N#C[CH-]NC(=O)c1cccc(F)c1; 42.8
N#CC[N]C(=O)c1cccc(F)c1: N#CC[N-]C(=O)c1cccc(F)c1; 87.0
N#C[CH]NC(=O)c1cccc(S)c1: N#C[CH-]NC(=O)c1cccc(S)c1; 43.6
N#CC[N]C(=O)c1cccc(S)c1: N#CC[N-]C(=O)c1cccc(S)c1; 86.3
N#CCNC(=O)c1cccc([S])c1: N#CCNC(=O)c1cccc([S-])c1; 65.9
N#Cc1cccc(C(=O)[N]CC(N)=O)c1: N#Cc1cccc(C(=O)[N-]CC(N)=O)c1; 88.9
N#Cc1cccc(C(=O)N[CH]C(N)=O)c1: N#Cc1cccc(C(=O)N[CH-]C(N)=O)c1; 46.6
N#Cc1cccc(C(=O)NCC([NH])=O)c1: N#Cc1cccc(C(=O)NCC([NH-])=O)c1; 86.1
N#Cc1cccc(C(=O)[N]CC2CC2)c1: N#Cc1cccc(C(=O)[N-]CC2CC2)c1; 77.9
N#Cc1cccc(C(=O)[N]CC=O)c1: N#Cc1cccc(C(=O)[N-]CC=O)c1; 86.4
N#Cc1cccc(C(=O)N[CH]C=O)c1: N#Cc1cccc(C(=O)N[CH-]C=O)c1; 54.0
N#Cc1cccc(C(=O)[N]CCN)c1: N#Cc1cccc(C(=O)[N-]CCN)c1; 78.3
N#Cc1cccc(C(=O)[N]CF)c1: N#Cc1cccc(C(=O)[N-]CF)c1; 85.7